# Conformers of N#CC/C=C\C(F)(F)F, computed (gas phase, atoms numbered as in the SMILES, hydrogens last, ±0.1 kcal/mol)

{"conformer": "1", "shape": "C2-C3-C4-C5 135°; C4-C5-C6-F7 -63°", "energy_above_the_lowest_kcal_per_mol": 0.00}
{"conformer": "2", "shape": "C2-C3-C4-C5 -126°; C4-C5-C6-F7 -61°", "energy_above_the_lowest_kcal_per_mol": 0.04}

13
N#CC/C=C\C(F)(F)F conformer 1, 0.00 kcal/mol
N -0.36 -2.14 -2.83
C 0.01 -1.31 -2.12
C 0.44 -0.25 -1.21
C -0.73 0.35 -0.48
C -0.77 0.63 0.82
C 0.35 0.36 1.77
F 0.63 -0.94 1.87
F 0.06 0.81 2.99
F 1.49 0.97 1.38
H 0.93 0.52 -1.81
H 1.19 -0.65 -0.53
H -1.59 0.58 -1.09
H -1.65 1.08 1.26

13
N#CC/C=C\C(F)(F)F conformer 2, 0.04 kcal/mol
N 3.03 -0.03 -1.76
C 2.28 0.01 -0.88
C 1.32 0.05 0.23
C 0.21 -0.94 -0.01
C -1.10 -0.67 0.01
C -1.66 0.70 0.26
F -1.32 1.18 1.46
F -2.99 0.67 0.20
F -1.24 1.59 -0.65
H 0.95 1.06 0.34
H 1.85 -0.22 1.14
H 0.51 -1.96 -0.20
H -1.83 -1.44 -0.15